# Vibrations, computed (gas phase, harmonic)

## O=C(Nc1nn[nH]n1)Nc1cscc1C(=O)c1ccccc1, C13H10N6O2S

Harmonic vibrations (cm^-1): 20, 23, 35, 49, 69, 93, 98, 108, 138, 146, 216, 226, 256, 287, 302, 340, 385, 401, 414, 443, 455, 482, 528, 544, 550, 572, 624, 644, 680, 699, 707, 713, 715, 723, 759, 768, 782, 813, 824, 838, 864, 869, 889, 918, 949, 959, 999, 1008, 1013, 1017, 1048, 1051, 1075, 1101, 1150, 1163, 1176, 1181, 1185, 1198, 1218, 1268, 1285, 1302, 1324, 1331, 1353, 1425, 1448, 1468, 1482, 1528, 1550, 1579, 1595, 1626, 1631, 1649, 1693, 1765, 3184, 3192, 3199, 3206, 3212, 3256, 3296, 3461, 3643, 3665
Zero-point energy: 144.5 kcal/mol
Entropy at 298.15 K (vibrations below 60 cm^-1 counted as 60): 582.2 J/(mol K)
Rotational constants (GHz): 0.354, 0.171, 0.119

## N[C@@H](C(=O)NCCC(=O)O)C(F)(F)F, C6H9F3N2O3

Harmonic vibrations (cm^-1): 18, 39, 46, 52, 81, 109, 159, 207, 239, 275, 293, 312, 331, 376, 399, 488, 502, 523, 543, 589, 594, 628, 661, 671, 701, 773, 828, 840, 884, 910, 960, 1007, 1081, 1117, 1141, 1159, 1178, 1205, 1230, 1239, 1258, 1293, 1306, 1342, 1369, 1412, 1414, 1430, 1464, 1480, 1559, 1672, 1752, 1807, 3062, 3084, 3085, 3109, 3142, 3508, 3604, 3619, 3769
Zero-point energy: 107.1 kcal/mol
Entropy at 298.15 K (vibrations below 60 cm^-1 counted as 60): 500.8 J/(mol K)
Rotational constants (GHz): 1.243, 0.347, 0.332

## CN[C@@]12CC[C@@H]1C[C@@](N)(Sc1ccnnn1)[C@@H](S)COC2, C13H21N5OS2

Harmonic vibrations (cm^-1): 30, 40, 58, 64, 74, 88, 138, 157, 166, 180, 197, 202, 217, 226, 234, 269, 279, 301, 309, 320, 337, 348, 378, 388, 427, 436, 457, 483, 496, 500, 510, 538, 586, 653, 683, 691, 732, 761, 767, 783, 788, 795, 811, 850, 862, 902, 919, 920, 929, 952, 957, 970, 1006, 1012, 1021, 1027, 1037, 1051, 1066, 1086, 1097, 1114, 1152, 1155, 1159, 1168, 1191, 1196, 1203, 1205, 1238, 1244, 1260, 1275, 1280, 1281, 1290, 1324, 1326, 1345, 1349, 1376, 1395, 1406, 1414, 1427, 1435, 1455, 1469, 1477, 1486, 1492, 1503, 1510, 1515, 1533, 1539, 1596, 1674, 2698, 2991, 3027, 3029, 3034, 3047, 3057, 3059, 3078, 3085, 3092, 3096, 3098, 3119, 3120, 3146, 3199, 3214, 3471, 3504, 3559
Zero-point energy: 216.9 kcal/mol
Entropy at 298.15 K (vibrations below 60 cm^-1 counted as 60): 614.5 J/(mol K)
Rotational constants (GHz): 0.461, 0.178, 0.144

## CN[C@@]12CC[C@@H]1C[C@](N)(Sc1ccnnn1)[C@@H](S)COC2, C13H21N5OS2

Harmonic vibrations (cm^-1): 33, 40, 49, 66, 77, 92, 130, 154, 160, 174, 193, 202, 221, 235, 248, 255, 268, 288, 306, 333, 337, 349, 357, 364, 413, 428, 444, 464, 475, 487, 498, 546, 602, 655, 682, 687, 716, 754, 761, 763, 789, 819, 838, 849, 860, 876, 884, 908, 931, 953, 968, 975, 1003, 1005, 1007, 1021, 1028, 1051, 1085, 1092, 1099, 1122, 1142, 1152, 1162, 1166, 1187, 1196, 1200, 1204, 1218, 1240, 1249, 1266, 1273, 1279, 1280, 1308, 1329, 1331, 1337, 1368, 1382, 1402, 1406, 1420, 1433, 1459, 1479, 1486, 1489, 1500, 1503, 1510, 1511, 1532, 1542, 1594, 1657, 2715, 2991, 3024, 3028, 3060, 3065, 3070, 3077, 3078, 3088, 3093, 3108, 3108, 3111, 3127, 3130, 3198, 3214, 3497, 3536, 3590
Zero-point energy: 216.7 kcal/mol
Entropy at 298.15 K (vibrations below 60 cm^-1 counted as 60): 617.1 J/(mol K)
Rotational constants (GHz): 0.348, 0.215, 0.150

## C/N=C(\Cc1ccncc1)C(N)=O, C9H11N3O

Harmonic vibrations (cm^-1): 23, 52, 61, 90, 96, 200, 224, 239, 270, 298, 386, 409, 422, 458, 492, 523, 589, 604, 664, 678, 737, 756, 803, 825, 879, 899, 923, 985, 1008, 1010, 1037, 1092, 1094, 1104, 1112, 1150, 1162, 1225, 1236, 1245, 1278, 1327, 1372, 1412, 1438, 1446, 1478, 1489, 1518, 1530, 1592, 1609, 1645, 1707, 1757, 3031, 3079, 3102, 3130, 3136, 3168, 3175, 3188, 3201, 3596, 3747
Zero-point energy: 121.8 kcal/mol
Entropy at 298.15 K (vibrations below 60 cm^-1 counted as 60): 464.2 J/(mol K)
Rotational constants (GHz): 1.317, 0.560, 0.444

## CC(C)(C(=O)Nc1nnn[nH]1)c1cccnn1, C9H11N7O

Harmonic vibrations (cm^-1): 37, 46, 68, 96, 110, 140, 207, 220, 244, 256, 305, 324, 335, 355, 361, 381, 393, 453, 500, 555, 639, 641, 671, 732, 737, 753, 764, 778, 779, 818, 834, 922, 955, 966, 981, 1007, 1017, 1034, 1042, 1045, 1068, 1083, 1115, 1126, 1153, 1171, 1195, 1197, 1228, 1252, 1280, 1302, 1354, 1402, 1420, 1427, 1456, 1471, 1493, 1494, 1509, 1519, 1563, 1602, 1624, 1650, 1734, 3044, 3050, 3122, 3129, 3148, 3150, 3199, 3213, 3231, 3444, 3639
Zero-point energy: 135.5 kcal/mol
Entropy at 298.15 K (vibrations below 60 cm^-1 counted as 60): 502.5 J/(mol K)
Rotational constants (GHz): 0.856, 0.304, 0.253